Bond dissociation enthalpy by substituent (computed, gas phase, 298.15 K, from a machine-learned potential, ±0.6 kcal/mol)

{"substituent": "bromo", "molecule": "NC(C(=O)NCBr)C1CC1", "product": "N[C](C(=O)NCBr)C1CC1 + [H]", "bond_dissociation_enthalpy_kcal_per_mol": 79.9}
{"substituent": "phenyl", "molecule": "NC(C(=O)NCc1ccccc1)C1CC1", "product": "N[C](C(=O)NCc1ccccc1)C1CC1 + [H]", "bond_dissociation_enthalpy_kcal_per_mol": 80.1}
{"substituent": "chloro", "molecule": "NC(C(=O)NCCl)C1CC1", "product": "N[C](C(=O)NCCl)C1CC1 + [H]", "bond_dissociation_enthalpy_kcal_per_mol": 80.2}
{"substituent": "acetoxy", "molecule": "CC(=O)OCNC(=O)C(N)C1CC1", "product": "CC(=O)OCNC(=O)[C](N)C1CC1 + [H]", "bond_dissociation_enthalpy_kcal_per_mol": 80.2}
{"substituent": "dimethylamino", "molecule": "CN(C)CNC(=O)C(N)C1CC1", "product": "CN(C)CNC(=O)[C](N)C1CC1 + [H]", "bond_dissociation_enthalpy_kcal_per_mol": 80.2}
{"substituent": "formyl", "molecule": "NC(C(=O)NCC=O)C1CC1", "product": "N[C](C(=O)NCC=O)C1CC1 + [H]", "bond_dissociation_enthalpy_kcal_per_mol": 80.6}
{"substituent": "acetyl", "molecule": "CC(=O)CNC(=O)C(N)C1CC1", "product": "CC(=O)CNC(=O)[C](N)C1CC1 + [H]", "bond_dissociation_enthalpy_kcal_per_mol": 80.6}
{"substituent": "mercapto", "molecule": "NC(C(=O)NCS)C1CC1", "product": "N[C](C(=O)NCS)C1CC1 + [H]", "bond_dissociation_enthalpy_kcal_per_mol": 80.6}
{"substituent": "methoxycarbonyl", "molecule": "COC(=O)CNC(=O)C(N)C1CC1", "product": "COC(=O)CNC(=O)[C](N)C1CC1 + [H]", "bond_dissociation_enthalpy_kcal_per_mol": 80.7}
{"substituent": "fluoro", "molecule": "NC(C(=O)NCF)C1CC1", "product": "N[C](C(=O)NCF)C1CC1 + [H]", "bond_dissociation_enthalpy_kcal_per_mol": 80.7}
{"substituent": "methylthio", "molecule": "CSCNC(=O)C(N)C1CC1", "product": "CSCNC(=O)[C](N)C1CC1 + [H]", "bond_dissociation_enthalpy_kcal_per_mol": 81.0}
{"substituent": "cyclopropyl", "molecule": "NC(C(=O)NCC1CC1)C1CC1", "product": "N[C](C(=O)NCC1CC1)C1CC1 + [H]", "bond_dissociation_enthalpy_kcal_per_mol": 81.1}
{"substituent": "benzyl", "molecule": "NC(C(=O)NCCc1ccccc1)C1CC1", "product": "N[C](C(=O)NCCc1ccccc1)C1CC1 + [H]", "bond_dissociation_enthalpy_kcal_per_mol": 81.3}
{"substituent": "ethynyl", "molecule": "C#CCNC(=O)C(N)C1CC1", "product": "C#CCNC(=O)[C](N)C1CC1 + [H]", "bond_dissociation_enthalpy_kcal_per_mol": 81.3}
{"substituent": "trifluoromethyl", "molecule": "NC(C(=O)NCC(F)(F)F)C1CC1", "product": "N[C](C(=O)NCC(F)(F)F)C1CC1 + [H]", "bond_dissociation_enthalpy_kcal_per_mol": 81.3}
{"substituent": "amino", "molecule": "NCNC(=O)C(N)C1CC1", "product": "NCNC(=O)[C](N)C1CC1 + [H]", "bond_dissociation_enthalpy_kcal_per_mol": 81.5}
{"substituent": "isopropyl", "molecule": "CC(C)CNC(=O)C(N)C1CC1", "product": "CC(C)CNC(=O)[C](N)C1CC1 + [H]", "bond_dissociation_enthalpy_kcal_per_mol": 81.7}
{"substituent": "H", "molecule": "CNC(=O)C(N)C1CC1", "product": "CNC(=O)[C](N)C1CC1 + [H]", "bond_dissociation_enthalpy_kcal_per_mol": 81.8}
{"substituent": "phenoxy", "molecule": "NC(C(=O)NCOc1ccccc1)C1CC1", "product": "N[C](C(=O)NCOc1ccccc1)C1CC1 + [H]", "bond_dissociation_enthalpy_kcal_per_mol": 81.8}
{"substituent": "aminomethyl", "molecule": "NCCNC(=O)C(N)C1CC1", "product": "NCCNC(=O)[C](N)C1CC1 + [H]", "bond_dissociation_enthalpy_kcal_per_mol": 81.8}
{"substituent": "ethyl", "molecule": "CCCNC(=O)C(N)C1CC1", "product": "CCCNC(=O)[C](N)C1CC1 + [H]", "bond_dissociation_enthalpy_kcal_per_mol": 81.8}
{"substituent": "tert-butyl", "molecule": "CC(C)(C)CNC(=O)C(N)C1CC1", "product": "CC(C)(C)CNC(=O)[C](N)C1CC1 + [H]", "bond_dissociation_enthalpy_kcal_per_mol": 82.1}
{"substituent": "carbamoyl", "molecule": "NC(=O)CNC(=O)C(N)C1CC1", "product": "N[C](C(=O)NCC(N)=O)C1CC1 + [H]", "bond_dissociation_enthalpy_kcal_per_mol": 82.8}
{"substituent": "nitro", "molecule": "NC(C(=O)NC[N+](=O)[O-])C1CC1", "product": "N[C](C(=O)NC[N+](=O)[O-])C1CC1 + [H]", "bond_dissociation_enthalpy_kcal_per_mol": 82.8}
{"substituent": "methylsulfonyl", "molecule": "CS(=O)(=O)CNC(=O)C(N)C1CC1", "product": "CS(=O)(=O)CNC(=O)[C](N)C1CC1 + [H]", "bond_dissociation_enthalpy_kcal_per_mol": 83.0}
{"substituent": "allyl", "molecule": "C=CCCNC(=O)C(N)C1CC1", "product": "C=CCCNC(=O)[C](N)C1CC1 + [H]", "bond_dissociation_enthalpy_kcal_per_mol": 83.3}
{"substituent": "hydroxy", "molecule": "NC(C(=O)NCO)C1CC1", "product": "N[C](C(=O)NCO)C1CC1 + [H]", "bond_dissociation_enthalpy_kcal_per_mol": 83.3}
{"substituent": "hydroxymethyl", "molecule": "NC(C(=O)NCCO)C1CC1", "product": "N[C](C(=O)NCCO)C1CC1 + [H]", "bond_dissociation_enthalpy_kcal_per_mol": 83.4}
{"substituent": "cyano", "molecule": "N#CCNC(=O)C(N)C1CC1", "product": "N#CCNC(=O)[C](N)C1CC1 + [H]", "bond_dissociation_enthalpy_kcal_per_mol": 84.7}
{"substituent": "acetamido", "molecule": "CC(=O)NCNC(=O)C(N)C1CC1", "product": "CC(=O)NCNC(=O)[C](N)C1CC1 + [H]", "bond_dissociation_enthalpy_kcal_per_mol": 84.8}
{"substituent": "methoxy", "molecule": "COCNC(=O)C(N)C1CC1", "product": "COCNC(=O)[C](N)C1CC1 + [H]", "bond_dissociation_enthalpy_kcal_per_mol": 84.9}
{"substituent": "methyl", "molecule": "CCNC(=O)C(N)C1CC1", "product": "CCNC(=O)[C](N)C1CC1 + [H]", "bond_dissociation_enthalpy_kcal_per_mol": 85.1}
{"substituent": "vinyl", "molecule": "C=CCNC(=O)C(N)C1CC1", "product": "C=CCNC(=O)[C](N)C1CC1 + [H]", "bond_dissociation_enthalpy_kcal_per_mol": 85.2}
{"substituent": "carboxy", "molecule": "NC(C(=O)NCC(=O)O)C1CC1", "product": "N[C](C(=O)NCC(=O)O)C1CC1 + [H]", "bond_dissociation_enthalpy_kcal_per_mol": 85.5}

{"substituent": "cyclopropyl", "molecule": "CC(C)CNC(=O)c1cccc(C2CC2)c1", "product": "CC(C)C[N]C(=O)c1cccc(C2CC2)c1 + [H]", "bond_dissociation_enthalpy_kcal_per_mol": 105.5}
{"substituent": "H", "molecule": "CC(C)CNC(=O)c1ccccc1", "product": "CC(C)C[N]C(=O)c1ccccc1 + [H]", "bond_dissociation_enthalpy_kcal_per_mol": 105.7}
{"substituent": "mercapto", "molecule": "CC(C)CNC(=O)c1cccc(S)c1", "product": "CC(C)C[N]C(=O)c1cccc(S)c1 + [H]", "bond_dissociation_enthalpy_kcal_per_mol": 105.9}
{"substituent": "methylthio", "molecule": "CSc1cccc(C(=O)NCC(C)C)c1", "product": "CSc1cccc(C(=O)[N]CC(C)C)c1 + [H]", "bond_dissociation_enthalpy_kcal_per_mol": 105.9}
{"substituent": "hydroxymethyl", "molecule": "CC(C)CNC(=O)c1cccc(CO)c1", "product": "CC(C)C[N]C(=O)c1cccc(CO)c1 + [H]", "bond_dissociation_enthalpy_kcal_per_mol": 105.9}
{"substituent": "vinyl", "molecule": "C=Cc1cccc(C(=O)NCC(C)C)c1", "product": "C=Cc1cccc(C(=O)[N]CC(C)C)c1 + [H]", "bond_dissociation_enthalpy_kcal_per_mol": 106.1}
{"substituent": "tert-butyl", "molecule": "CC(C)CNC(=O)c1cccc(C(C)(C)C)c1", "product": "CC(C)C[N]C(=O)c1cccc(C(C)(C)C)c1 + [H]", "bond_dissociation_enthalpy_kcal_per_mol": 106.1}
{"substituent": "ethyl", "molecule": "CCc1cccc(C(=O)NCC(C)C)c1", "product": "CCc1cccc(C(=O)[N]CC(C)C)c1 + [H]", "bond_dissociation_enthalpy_kcal_per_mol": 106.1}
{"substituent": "isopropyl", "molecule": "CC(C)CNC(=O)c1cccc(C(C)C)c1", "product": "CC(C)C[N]C(=O)c1cccc(C(C)C)c1 + [H]", "bond_dissociation_enthalpy_kcal_per_mol": 106.2}
{"substituent": "methyl", "molecule": "Cc1cccc(C(=O)NCC(C)C)c1", "product": "Cc1cccc(C(=O)[N]CC(C)C)c1 + [H]", "bond_dissociation_enthalpy_kcal_per_mol": 106.2}
{"substituent": "dimethylamino", "molecule": "CC(C)CNC(=O)c1cccc(N(C)C)c1", "product": "CC(C)C[N]C(=O)c1cccc(N(C)C)c1 + [H]", "bond_dissociation_enthalpy_kcal_per_mol": 106.2}
{"substituent": "acetamido", "molecule": "CC(=O)Nc1cccc(C(=O)NCC(C)C)c1", "product": "CC(=O)Nc1cccc(C(=O)[N]CC(C)C)c1 + [H]", "bond_dissociation_enthalpy_kcal_per_mol": 106.2}
{"substituent": "amino", "molecule": "CC(C)CNC(=O)c1cccc(N)c1", "product": "CC(C)C[N]C(=O)c1cccc(N)c1 + [H]", "bond_dissociation_enthalpy_kcal_per_mol": 106.3}
{"substituent": "formyl", "molecule": "CC(C)CNC(=O)c1cccc(C=O)c1", "product": "CC(C)C[N]C(=O)c1cccc(C=O)c1 + [H]", "bond_dissociation_enthalpy_kcal_per_mol": 106.3}
{"substituent": "aminomethyl", "molecule": "CC(C)CNC(=O)c1cccc(CN)c1", "product": "CC(C)C[N]C(=O)c1cccc(CN)c1 + [H]", "bond_dissociation_enthalpy_kcal_per_mol": 106.3}
{"substituent": "chloro", "molecule": "CC(C)CNC(=O)c1cccc(Cl)c1", "product": "CC(C)C[N]C(=O)c1cccc(Cl)c1 + [H]", "bond_dissociation_enthalpy_kcal_per_mol": 106.3}
{"substituent": "methoxy", "molecule": "COc1cccc(C(=O)NCC(C)C)c1", "product": "COc1cccc(C(=O)[N]CC(C)C)c1 + [H]", "bond_dissociation_enthalpy_kcal_per_mol": 106.3}
{"substituent": "fluoro", "molecule": "CC(C)CNC(=O)c1cccc(F)c1", "product": "CC(C)C[N]C(=O)c1cccc(F)c1 + [H]", "bond_dissociation_enthalpy_kcal_per_mol": 106.3}
{"substituent": "acetoxy", "molecule": "CC(=O)Oc1cccc(C(=O)NCC(C)C)c1", "product": "CC(=O)Oc1cccc(C(=O)[N]CC(C)C)c1 + [H]", "bond_dissociation_enthalpy_kcal_per_mol": 106.3}
{"substituent": "cyano", "molecule": "CC(C)CNC(=O)c1cccc(C#N)c1", "product": "CC(C)C[N]C(=O)c1cccc(C#N)c1 + [H]", "bond_dissociation_enthalpy_kcal_per_mol": 106.3}
{"substituent": "methylsulfonyl", "molecule": "CC(C)CNC(=O)c1cccc(S(C)(=O)=O)c1", "product": "CC(C)C[N]C(=O)c1cccc(S(C)(=O)=O)c1 + [H]", "bond_dissociation_enthalpy_kcal_per_mol": 106.4}
{"substituent": "bromo", "molecule": "CC(C)CNC(=O)c1cccc(Br)c1", "product": "CC(C)C[N]C(=O)c1cccc(Br)c1 + [H]", "bond_dissociation_enthalpy_kcal_per_mol": 106.4}
{"substituent": "hydroxy", "molecule": "CC(C)CNC(=O)c1cccc(O)c1", "product": "CC(C)C[N]C(=O)c1cccc(O)c1 + [H]", "bond_dissociation_enthalpy_kcal_per_mol": 106.4}
{"substituent": "acetyl", "molecule": "CC(=O)c1cccc(C(=O)NCC(C)C)c1", "product": "CC(=O)c1cccc(C(=O)[N]CC(C)C)c1 + [H]", "bond_dissociation_enthalpy_kcal_per_mol": 106.4}
{"substituent": "trifluoromethyl", "molecule": "CC(C)CNC(=O)c1cccc(C(F)(F)F)c1", "product": "CC(C)C[N]C(=O)c1cccc(C(F)(F)F)c1 + [H]", "bond_dissociation_enthalpy_kcal_per_mol": 106.4}
{"substituent": "carbamoyl", "molecule": "CC(C)CNC(=O)c1cccc(C(N)=O)c1", "product": "CC(C)C[N]C(=O)c1cccc(C(N)=O)c1 + [H]", "bond_dissociation_enthalpy_kcal_per_mol": 106.4}
{"substituent": "ethynyl", "molecule": "C#Cc1cccc(C(=O)NCC(C)C)c1", "product": "C#Cc1cccc(C(=O)[N]CC(C)C)c1 + [H]", "bond_dissociation_enthalpy_kcal_per_mol": 106.4}
{"substituent": "methoxycarbonyl", "molecule": "COC(=O)c1cccc(C(=O)NCC(C)C)c1", "product": "COC(=O)c1cccc(C(=O)[N]CC(C)C)c1 + [H]", "bond_dissociation_enthalpy_kcal_per_mol": 106.7}
{"substituent": "nitro", "molecule": "CC(C)CNC(=O)c1cccc([N+](=O)[O-])c1", "product": "CC(C)C[N]C(=O)c1cccc([N+](=O)[O-])c1 + [H]", "bond_dissociation_enthalpy_kcal_per_mol": 106.7}
{"substituent": "carboxy", "molecule": "CC(C)CNC(=O)c1cccc(C(=O)O)c1", "product": "CC(C)C[N]C(=O)c1cccc(C(=O)O)c1 + [H]", "bond_dissociation_enthalpy_kcal_per_mol": 106.7}